Isomers (calculated, gas phase, 298.15 K)

C8H10N2O (±0.2 kcal/mol):

| isomer | enthalpy above the lowest of these (kcal/mol) |
| --- | --- |
| C/C(=N\O)c1ccc(N)cc1 | 0.0 |
| C/C(=N/O)c1ccc(N)cc1 | 2.2 |

C6H7N3O4S (±0.6 kcal/mol):

| isomer | enthalpy above the lowest of these (kcal/mol) |
| --- | --- |
| COc1nnnc(S(C)(=O)=O)c1C=O | 8.5 |
| CC(C)(c1nnsc1C(=O)O)[N+](=O)[O-] | 0.0 |

C7H4ClNO4 (±0.6 kcal/mol):

| isomer | enthalpy above the lowest of these (kcal/mol) |
| --- | --- |
| COC(=O)c1oc(C#CCl)nc1O | 0.0 |
| O=C(O)c1c(Cl)cccc1[N+](=O)[O-] | 2.3 |

C4H6F3NO2Si (±0.2 kcal/mol):

| isomer | enthalpy above the lowest of these (kcal/mol) |
| --- | --- |
| O=C(C[SiH3])/N=C\OC(F)(F)F | 1.1 |
| O=C(C[SiH3])/N=C/OC(F)(F)F | 0.0 |

C10H17BrClO2P (±0.2 kcal/mol):

| isomer | enthalpy above the lowest of these (kcal/mol) |
| --- | --- |
| CC(=O)[C@]1(P(C)C)[C@@H](Cl)COCC[C@@H]1Br | 0.0 |
| CC(=O)[C@]1(P(C)C)[C@@H](Br)CCOC[C@H]1Cl | 2.8 |
| CC(=O)[C@]1(P(C)C)[C@H](Cl)COCC[C@H]1Br | 1.7 |
| CC(=O)[C@@]1(P(C)C)[C@@H](Br)CCOC[C@H]1Cl | 5.2 |

C13H26N2O2 (±0.3 kcal/mol):

| isomer | enthalpy above the lowest of these (kcal/mol) |
| --- | --- |
| CC(C)(C)[C@H]1CNCCCC[C@@H]1C(=O)NCO | 2.8 |
| CC(C)(C)[C@H]1CNCCCC[C@H]1C(=O)NCO | 0.0 |